## Bond strengths, computed (gas phase, 298.15 K, from a machine-learned potential, ±0.03 eV)

### COc1[nH]cnc1CN

| bond | radicals formed | bond dissociation enthalpy (eV) |
| --- | --- | --- |
| C-O | methyl radical ([CH3]) + NCc1nc[nH]c1[O] | 1.986 |
| C-O | methoxy radical (C[O]) + NCc1[c][nH]cn1 | 4.559 |
| C-C | COc1[c]nc[nH]1 + [CH2]N | 4.376 |
| C-N | [CH2]c1nc[nH]c1OC + amino radical ([NH2]) | 3.245 |
| C-H | [CH2]Oc1[nH]cnc1CN + hydrogen atom ([H]) | 4.254 |
| N-H | COC1=C(CN)N=C[N]1 + hydrogen atom ([H]) | 3.402 |
| C-H | COc1[nH][c]nc1CN + hydrogen atom ([H]) | 5.017 |
| C-H | COc1[nH]cnc1[CH]N + hydrogen atom ([H]) | 3.580 |
| N-H | COc1[nH]cnc1C[NH] + hydrogen atom ([H]) | 4.325 |

### COc1[nH]nc(C#Cc2ccccc2)c1C(=O)OC(C)(C)C

| bond | radicals formed | bond dissociation enthalpy (eV) |
| --- | --- | --- |
| C-O | methyl radical ([CH3]) + CC(C)(C)OC(=O)c1c(C#Cc2ccccc2)n[nH]c1[O] | 2.463 |
| C-O | methoxy radical (C[O]) + CC(C)(C)OC(=O)c1[c][nH]nc1C#Cc1ccccc1 | 4.653 |
| C-C | COc1[nH]n[c]c1C(=O)OC(C)(C)C + [C]#Cc1ccccc1 | 6.120 |
| C-C | [C]#Cc1n[nH]c(OC)c1C(=O)OC(C)(C)C + phenyl radical ([c]1ccccc1) | 6.015 |
| C-C | COc1[c]c(C#Cc2ccccc2)n[nH]1 + CC(C)(C)O[C]=O | 4.867 |
| C-O | COc1[nH]nc(C#Cc2ccccc2)c1[C]=O + CC(C)(C)[O] | 4.196 |
| C-O | COc1[nH]nc(C#Cc2ccccc2)c1C([O])=O + tert-butyl radical (C[C](C)C) | 3.846 |
| C-C | COc1[nH]nc(C#Cc2ccccc2)c1C(=O)O[C](C)C + methyl radical ([CH3]) | 3.859 |
| C-H | [CH2]Oc1[nH]nc(C#Cc2ccccc2)c1C(=O)OC(C)(C)C + hydrogen atom ([H]) | 4.336 |
| N-H | COC1=C(C(=O)OC(C)(C)C)C(C#Cc2ccccc2)=N[N]1 + hydrogen atom ([H]) | 4.013 |
| C-H | COc1[nH]nc(C#Cc2[c]cccc2)c1C(=O)OC(C)(C)C + hydrogen atom ([H]) | 4.922 |
| C-H | COc1[nH]nc(C#Cc2c[c]ccc2)c1C(=O)OC(C)(C)C + hydrogen atom ([H]) | 4.888 |
| C-H | COc1[nH]nc(C#Cc2cc[c]cc2)c1C(=O)OC(C)(C)C + hydrogen atom ([H]) | 4.896 |
| C-H | [CH2]C(C)(C)OC(=O)c1c(C#Cc2ccccc2)n[nH]c1OC + hydrogen atom ([H]) | 4.440 |